Conformers of N=C(O)CC(=O)O, computed (gas phase, atoms numbered as in the SMILES, hydrogens last, machine-learned potential, ±0.4 kJ/mol):

| conformer | shape | ΔE (kJ/mol) |
| --- | --- | --- |
| 1 | N1-C2-O3-H9 0°; N1-C2-C4-C5 0°; C2-C4-C5-O6 -2°; C4-C5-O7-H12 180°; hydrogen bond N1-H···O6 2.08 Å | 0.0 |
| 2 | N1-C2-O3-H9 178°; N1-C2-C4-C5 -178°; C2-C4-C5-O6 0°; C4-C5-O7-H12 180°; hydrogen bond O3-H···O6 1.77 Å | 3.6 |
| 3 | N1-C2-O3-H9 -4°; N1-C2-C4-C5 105°; C2-C4-C5-O6 -13°; C4-C5-O7-H12 178° | 8.1 |
| 4 | N1-C2-O3-H9 180°; N1-C2-C4-C5 0°; C2-C4-C5-O6 -179°; C4-C5-O7-H12 -1°; hydrogen bond O7-H···N1 1.71 Å | 8.3 |
| 5 | N1-C2-O3-H9 -1°; N1-C2-C4-C5 0°; C2-C4-C5-O6 -180°; C4-C5-O7-H12 0°; hydrogen bond O7-H···N1 1.74 Å | 8.7 |